Bond strengths, computed (isolated molecules, 298.15 K, machine-learned potential, ±0.7 kcal/mol):

CP(C)(=O)C[SiH3]

{"bond": "C-P", "radicals_formed": "methyl radical, [CH3] + C[P](=O)C[SiH3]", "bond_dissociation_enthalpy_kcal_per_mol": 86.2}
{"bond": "C-P", "radicals_formed": "C[P](C)=O + [CH2][SiH3]", "bond_dissociation_enthalpy_kcal_per_mol": 85.6}
{"bond": "C-Si", "radicals_formed": "[CH2]P(C)(C)=O + [SiH3]", "bond_dissociation_enthalpy_kcal_per_mol": 89.3}
{"bond": "C-H", "radicals_formed": "[CH2]P(C)(=O)C[SiH3] + hydrogen atom, [H]", "bond_dissociation_enthalpy_kcal_per_mol": 103.0}
{"bond": "C-H", "radicals_formed": "CP(C)(=O)[CH][SiH3] + hydrogen atom, [H]", "bond_dissociation_enthalpy_kcal_per_mol": 99.5}
{"bond": "Si-H", "radicals_formed": "CP(C)(=O)C[SiH2] + hydrogen atom, [H]", "bond_dissociation_enthalpy_kcal_per_mol": 92.5}

CC(=O)NC1=CC1Cc1ccccc1

{"bond": "C-C", "radicals_formed": "methyl radical, [CH3] + O=[C]NC1=CC1Cc1ccccc1", "bond_dissociation_enthalpy_kcal_per_mol": 90.4}
{"bond": "C-N", "radicals_formed": "acetyl radical, C[C]=O + [NH]C1=CC1Cc1ccccc1", "bond_dissociation_enthalpy_kcal_per_mol": 81.3}
{"bond": "C-N", "radicals_formed": "CC([NH])=O + [C]1=CC1Cc1ccccc1", "bond_dissociation_enthalpy_kcal_per_mol": 108.7}
{"bond": "C-C", "radicals_formed": "CC(=O)NC1=C[CH]1 + benzyl radical, [CH2]c1ccccc1", "bond_dissociation_enthalpy_kcal_per_mol": 76.2}
{"bond": "C-C", "radicals_formed": "[CH2]C1C=C1NC(C)=O + phenyl radical, [c]1ccccc1", "bond_dissociation_enthalpy_kcal_per_mol": 100.0}
{"bond": "C-H", "radicals_formed": "[CH2]C(=O)NC1=CC1Cc1ccccc1 + hydrogen atom, [H]", "bond_dissociation_enthalpy_kcal_per_mol": 98.8}
{"bond": "N-H", "radicals_formed": "CC(=O)[N]C1=CC1Cc1ccccc1 + hydrogen atom, [H]", "bond_dissociation_enthalpy_kcal_per_mol": 94.2}
{"bond": "C-H", "radicals_formed": "CC(=O)NC1=[C]C1Cc1ccccc1 + hydrogen atom, [H]", "bond_dissociation_enthalpy_kcal_per_mol": 110.9}
{"bond": "C-H", "radicals_formed": "CC(=O)NC1=C[C]1Cc1ccccc1 + hydrogen atom, [H]", "bond_dissociation_enthalpy_kcal_per_mol": 96.2}
{"bond": "C-H", "radicals_formed": "CC(=O)NC1=CC1[CH]c1ccccc1 + hydrogen atom, [H]", "bond_dissociation_enthalpy_kcal_per_mol": 86.4}
{"bond": "C-H", "radicals_formed": "CC(=O)NC1=CC1Cc1[c]cccc1 + hydrogen atom, [H]", "bond_dissociation_enthalpy_kcal_per_mol": 112.3}
{"bond": "C-H", "radicals_formed": "CC(=O)NC1=CC1Cc1c[c]ccc1 + hydrogen atom, [H]", "bond_dissociation_enthalpy_kcal_per_mol": 112.4}
{"bond": "C-H", "radicals_formed": "CC(=O)NC1=CC1Cc1cc[c]cc1 + hydrogen atom, [H]", "bond_dissociation_enthalpy_kcal_per_mol": 112.9}

CC(=O)c1cnc(N(C)C)c(S)c1SCC=Nc1nnc[nH]1

{"bond": "C-C", "radicals_formed": "methyl radical, [CH3] + CN(C)c1ncc([C]=O)c(SCC=Nc2nnc[nH]2)c1S", "bond_dissociation_enthalpy_kcal_per_mol": 83.2}
{"bond": "C-C", "radicals_formed": "acetyl radical, C[C]=O + CN(C)c1nc[c]c(SCC=Nc2nnc[nH]2)c1S", "bond_dissociation_enthalpy_kcal_per_mol": 96.7}
{"bond": "C-N", "radicals_formed": "CC(=O)c1cn[c]c(S)c1SCC=Nc1nnc[nH]1 + C[N]C", "bond_dissociation_enthalpy_kcal_per_mol": 93.2}
{"bond": "C-N", "radicals_formed": "C[N]c1ncc(C(C)=O)c(SCC=Nc2nnc[nH]2)c1S + methyl radical, [CH3]", "bond_dissociation_enthalpy_kcal_per_mol": 68.7}
{"bond": "C-S", "radicals_formed": "CC(=O)c1cnc(N(C)C)[c]c1SCC=Nc1nnc[nH]1 + sulfanyl radical, [SH]", "bond_dissociation_enthalpy_kcal_per_mol": 83.6}
{"bond": "C-S", "radicals_formed": "CC(=O)c1[c]c(S)c(N(C)C)nc1 + [S]CC=Nc1nnc[nH]1", "bond_dissociation_enthalpy_kcal_per_mol": 87.0}
{"bond": "C-S", "radicals_formed": "CC(=O)c1cnc(N(C)C)c(S)c1[S] + [CH2]C=Nc1nnc[nH]1", "bond_dissociation_enthalpy_kcal_per_mol": 56.9}
{"bond": "C-C", "radicals_formed": "[CH2]Sc1c(C(C)=O)cnc(N(C)C)c1S + [CH]=Nc1nnc[nH]1", "bond_dissociation_enthalpy_kcal_per_mol": 93.3}
{"bond": "C-N", "radicals_formed": "CC(=O)c1cnc(N(C)C)c(S)c1SCC=[N] + [c]1nnc[nH]1", "bond_dissociation_enthalpy_kcal_per_mol": 104.9}
{"bond": "C-H", "radicals_formed": "[CH2]C(=O)c1cnc(N(C)C)c(S)c1SCC=Nc1nnc[nH]1 + hydrogen atom, [H]", "bond_dissociation_enthalpy_kcal_per_mol": 94.6}
{"bond": "C-H", "radicals_formed": "CC(=O)c1[c]nc(N(C)C)c(S)c1SCC=Nc1nnc[nH]1 + hydrogen atom, [H]", "bond_dissociation_enthalpy_kcal_per_mol": 108.0}
{"bond": "C-H", "radicals_formed": "[CH2]N(C)c1ncc(C(C)=O)c(SCC=Nc2nnc[nH]2)c1S + hydrogen atom, [H]", "bond_dissociation_enthalpy_kcal_per_mol": 92.6}
{"bond": "S-H", "radicals_formed": "CC(=O)c1cnc(N(C)C)c([S])c1SCC=Nc1nnc[nH]1 + hydrogen atom, [H]", "bond_dissociation_enthalpy_kcal_per_mol": 77.5}
{"bond": "C-H", "radicals_formed": "CC(=O)c1cnc(N(C)C)c(S)c1S[CH]C=Nc1nnc[nH]1 + hydrogen atom, [H]", "bond_dissociation_enthalpy_kcal_per_mol": 84.1}
{"bond": "C-H", "radicals_formed": "CC(=O)c1cnc(N(C)C)c(S)c1SC[C]=Nc1nnc[nH]1 + hydrogen atom, [H]", "bond_dissociation_enthalpy_kcal_per_mol": 97.9}
{"bond": "C-H", "radicals_formed": "CC(=O)c1cnc(N(C)C)c(S)c1SCC=Nc1nn[c][nH]1 + hydrogen atom, [H]", "bond_dissociation_enthalpy_kcal_per_mol": 118.6}
{"bond": "N-H", "radicals_formed": "CC(=O)c1cnc(N(C)C)c(S)c1SCC=NC1=NN=C[N]1 + hydrogen atom, [H]", "bond_dissociation_enthalpy_kcal_per_mol": 100.0}

c1cc(CCC2CCCS2)cc(CC23CCCCC2CCN3)c1

{"bond": "C-C", "radicals_formed": "[c]1cccc(CC23CCCCC2CCN3)c1 + [CH2]CC1CCCS1", "bond_dissociation_enthalpy_kcal_per_mol": 104.9}
{"bond": "C-C", "radicals_formed": "[CH2]c1cccc(CC23CCCCC2CCN3)c1 + [CH2]C1CCCS1", "bond_dissociation_enthalpy_kcal_per_mol": 78.7}
{"bond": "C-C", "radicals_formed": "[CH2]Cc1cccc(CC23CCCCC2CCN3)c1 + [CH]1CCCS1", "bond_dissociation_enthalpy_kcal_per_mol": 84.0}
{"bond": "C-C", "radicals_formed": "[c]1cccc(CCC2CCCS2)c1 + [CH2]C12CCCCC1CCN2", "bond_dissociation_enthalpy_kcal_per_mol": 105.2}
{"bond": "C-C", "radicals_formed": "[CH2]c1cccc(CCC2CCCS2)c1 + C1CCC2CCN[C]2C1", "bond_dissociation_enthalpy_kcal_per_mol": 70.6}
{"bond": "C-H", "radicals_formed": "[c]1cc(CCC2CCCS2)cc(CC23CCCCC2CCN3)c1 + hydrogen atom, [H]", "bond_dissociation_enthalpy_kcal_per_mol": 114.1}
{"bond": "C-H", "radicals_formed": "[c]1ccc(CC23CCCCC2CCN3)cc1CCC1CCCS1 + hydrogen atom, [H]", "bond_dissociation_enthalpy_kcal_per_mol": 113.9}
{"bond": "C-H", "radicals_formed": "[CH](CC1CCCS1)c1cccc(CC23CCCCC2CCN3)c1 + hydrogen atom, [H]", "bond_dissociation_enthalpy_kcal_per_mol": 90.2}
{"bond": "C-H", "radicals_formed": "[CH](Cc1cccc(CC23CCCCC2CCN3)c1)C1CCCS1 + hydrogen atom, [H]", "bond_dissociation_enthalpy_kcal_per_mol": 100.3}
{"bond": "C-H", "radicals_formed": "c1cc(CC[C]2CCCS2)cc(CC23CCCCC2CCN3)c1 + hydrogen atom, [H]", "bond_dissociation_enthalpy_kcal_per_mol": 92.5}
{"bond": "C-H", "radicals_formed": "[CH]1CCSC1CCc1cccc(CC23CCCCC2CCN3)c1 + hydrogen atom, [H]", "bond_dissociation_enthalpy_kcal_per_mol": 100.1}
{"bond": "C-H", "radicals_formed": "[CH]1CSC(CCc2cccc(CC34CCCCC3CCN4)c2)C1 + hydrogen atom, [H]", "bond_dissociation_enthalpy_kcal_per_mol": 99.8}
{"bond": "C-H", "radicals_formed": "[CH]1CCC(CCc2cccc(CC34CCCCC3CCN4)c2)S1 + hydrogen atom, [H]", "bond_dissociation_enthalpy_kcal_per_mol": 93.3}
{"bond": "C-H", "radicals_formed": "[c]1c(CCC2CCCS2)cccc1CC12CCCCC1CCN2 + hydrogen atom, [H]", "bond_dissociation_enthalpy_kcal_per_mol": 114.8}
{"bond": "C-H", "radicals_formed": "[CH](c1cccc(CCC2CCCS2)c1)C12CCCCC1CCN2 + hydrogen atom, [H]", "bond_dissociation_enthalpy_kcal_per_mol": 92.4}
{"bond": "C-H", "radicals_formed": "[CH]1CCCC2CCNC12Cc1cccc(CCC2CCCS2)c1 + hydrogen atom, [H]", "bond_dissociation_enthalpy_kcal_per_mol": 99.8}
{"bond": "C-H", "radicals_formed": "[CH]1CCC2CCNC2(Cc2cccc(CCC3CCCS3)c2)C1 + hydrogen atom, [H]", "bond_dissociation_enthalpy_kcal_per_mol": 97.3}
{"bond": "C-H", "radicals_formed": "[CH]1CCC2(Cc3cccc(CCC4CCCS4)c3)NCCC2C1 + hydrogen atom, [H]", "bond_dissociation_enthalpy_kcal_per_mol": 100.3}
{"bond": "C-H", "radicals_formed": "[CH]1CCCC2(Cc3cccc(CCC4CCCS4)c3)NCCC12 + hydrogen atom, [H]", "bond_dissociation_enthalpy_kcal_per_mol": 99.9}
{"bond": "C-H", "radicals_formed": "c1cc(CCC2CCCS2)cc(CC23CCCC[C]2CCN3)c1 + hydrogen atom, [H]", "bond_dissociation_enthalpy_kcal_per_mol": 97.5}
{"bond": "C-H", "radicals_formed": "[CH]1CNC2(Cc3cccc(CCC4CCCS4)c3)CCCCC12 + hydrogen atom, [H]", "bond_dissociation_enthalpy_kcal_per_mol": 95.8}
{"bond": "C-H", "radicals_formed": "[CH]1CC2CCCCC2(Cc2cccc(CCC3CCCS3)c2)N1 + hydrogen atom, [H]", "bond_dissociation_enthalpy_kcal_per_mol": 91.5}
{"bond": "N-H", "radicals_formed": "c1cc(CCC2CCCS2)cc(CC23CCCCC2CC[N]3)c1 + hydrogen atom, [H]", "bond_dissociation_enthalpy_kcal_per_mol": 93.5}
{"bond": "C-H", "radicals_formed": "[c]1ccc(CCC2CCCS2)cc1CC12CCCCC1CCN2 + hydrogen atom, [H]", "bond_dissociation_enthalpy_kcal_per_mol": 114.7}